Computed bonds broken and formed (gas phase, 298.15 K, bond dissociation enthalpies in kcal/mol, from a machine-learned potential, ±0.5 kcal/mol)

CC(C)c1ccc(CO)nc1 + O (water) → CC(C)c1ccc(O)nc1 + CO (methanol)
Broken: C-C in CC(C)c1ccc(CO)nc1 98.0, O-H in O (water) 118.6
Formed: C-O in CC(C)c1ccc(O)nc1 114.8, C-H in CO (methanol) 96.0
ΔH = 216.6 - 210.8 = 5.8 kcal/mol

CC(C)c1ccc(Cc2ccccc2)cn1 + S (hydrogen sulfide) → CC(C)c1ccc(S)cn1 + Cc1ccccc1 (toluene)
Broken: C-C in CC(C)c1ccc(Cc2ccccc2)cn1 91.6, S-H in S (hydrogen sulfide) 90.9
Formed: C-S in CC(C)c1ccc(S)cn1 88.1, C-H in Cc1ccccc1 (toluene) 89.5
ΔH = 182.5 - 177.6 = 4.9 kcal/mol

CC(C)c1ccc(Cl)nc1 + ClCl (chlorine) → Cl (hydrogen chloride) + CC(CCl)c1ccc(Cl)nc1
Broken: H-C in CC(C)c1ccc(Cl)nc1 101.7, Cl-Cl in ClCl (chlorine) 57.8
Formed: H-Cl in Cl (hydrogen chloride) 103.0, C-Cl in CC(CCl)c1ccc(Cl)nc1 84.6
ΔH = 159.5 - 187.6 = -28.1 kcal/mol